Computed tautomers (isolated molecules, 298.15 K, ±1.7 kJ/mol)

tautomer A: tautomer B | ΔH (A to B) (kJ/mol) | ΔG (A to B) (kJ/mol) | B at equilibrium (%)
- Cc1cocc1C(N)=O: Cc1cocc1C(=N)O | 45.3 | 47.7 | <1